Tautomeric equilibria (calculated, isolated molecules, 298.15 K, ±0.5 kcal/mol):

tautomer A	tautomer B	ΔH (A to B) (kcal/mol)	ΔG (A to B) (kcal/mol)	B at equilibrium (%)
NC(=O)C1CCN(Br)C1	NC(O)=C1CCN(Br)C1	24.0	23.5	<1
NC(=O)C1CCN(Br)C1	N=C(O)C1CCN(Br)C1	12.9	13.1	<1
NC(=O)C1CCN(C2CC2)C1	NC(O)=C1CCN(C2CC2)C1	24.8	24.2	<1
NC(=O)C1CCN(C2CC2)C1	N=C(O)C1CCN(C2CC2)C1	14.5	15.2	<1
NC(=O)C1CCN(CO)C1	NC(O)=C1CCN(CO)C1	24.1	23.7	<1
NC(=O)C1CCN(CO)C1	N=C(O)C1CCN(CO)C1	13.4	13.5	<1
NC(=O)C1CCN(Cc2ccccc2)C1	N=C(O)C1CCN(Cc2ccccc2)C1	13.3	13.5	<1
NC(=O)C1CCN(Cc2ccccc2)C1	NC(O)=C1CCN(Cc2ccccc2)C1	24.9	24.5	<1